Computed positions (Å), a relaxed molecule. Atoms in the order of the SMILES, hydrogens last

CS[C@@H]1CC[C@@H](CO)CC1

Bonds of each atom but hydrogen, with their lengths:
C1: S2 1.801, H11 1.088, H12 1.088, H13 1.087
S2: C1 1.801, C3 1.812
C3: S2 1.812, C4 1.526, C10 1.525, H14 1.095
C4: C3 1.526, C5 1.526, H15 1.090, H16 1.094
C5: C4 1.526, C6 1.524, H17 1.093, H18 1.095
C6: C5 1.524, C7 1.520, C9 1.525, H19 1.096
C7: C6 1.520, O8 1.420, H20 1.090, H21 1.096
O8: C7 1.420, H22 0.958
C9: C6 1.525, C10 1.526, H23 1.096, H24 1.093
C10: C3 1.525, C9 1.526, H25 1.094, H26 1.091

Angles: C1–S2–C3 100°, S2–C3–C4 108°, S2–C3–C10 113°, C4–C3–C10 110°, C3–C4–C5 111°, C4–C5–C6 112°, C5–C6–C7 112°, C5–C6–C9 110°, C7–C6–C9 110°, C6–C7–O8 114°, C6–C9–C10 112°, C3–C10–C9 111°

atom x y z
C1 -3.791 0.482 1.064
S2 -2.347 0.003 2.028
C3 -1.135 -0.215 0.699
C4 0.090 -0.909 1.287
C5 1.158 -1.128 0.219
C6 1.561 0.175 -0.462
C7 2.591 -0.052 -1.557
O8 3.821 -0.578 -1.082
C9 0.329 0.869 -1.034
C10 -0.736 1.098 0.034
H11 -4.016 -0.275 0.315
H12 -4.626 0.547 1.759
H13 -3.658 1.450 0.587
H14 -1.589 -0.876 -0.046
H15 -0.205 -1.858 1.735
H16 0.498 -0.287 2.089
H17 2.028 -1.603 0.679
H18 0.775 -1.820 -0.539
H19 2.014 0.831 0.290
H20 2.841 0.898 -2.029
H21 2.164 -0.703 -2.329
H22 3.669 -1.476 -0.786
H23 -0.089 0.252 -1.837
H24 0.612 1.823 -1.485
H25 -0.350 1.770 0.806
H26 -1.609 1.582 -0.406